Geometry (calculated, isolated molecules, Å, at the energy minimum)

16
C4H8BrNO2
O -1.1523 -1.2306 -0.2805
Br -0.8782 0.4160 -3.3249
H -2.1758 1.9111 -1.8316
H 0.6976 -1.9932 1.4767
H 2.6145 0.2757 1.0334
H -2.5457 0.1684 -1.5107
C 0.4942 -0.0313 1.0350
N 0.5632 -1.1251 1.9811
C -0.6028 -0.2032 0.0014
H 2.0482 -0.8061 -0.2440
H 1.8024 0.9370 -0.4011
C -1.7811 0.9170 -1.6773
C 1.8259 0.1098 0.3044
O -0.8810 0.9853 -0.6087
H 0.2879 0.8925 1.5766
H -0.3169 -1.2233 2.4703

Structure: C[C@H](N)C(=O)OCBr